Computed heats of reaction (gas phase, 298.15 K, ±1 kcal/mol)

| reaction | type | ΔH (kcal/mol) | Gibbs energy of reaction (kcal/mol) |
| --- | --- | --- | --- |
| CN(C)c1ccc2c([N+](=O)[O-])ccc(C(N)=O)c2c1 + O (water) -> CN(C)c1ccc2cccc(C(N)=O)c2c1 + O[N+](=O)[O-] (nitric acid) | reverse of the nitration of the aromatic ring with nitric acid | 26.7 | 25.8 |